Geometry (calculated, isolated molecules, Å, at the energy minimum):

26
C12H7F3N2O2
C 2.080 2.604 0.912
C -2.217 -1.693 -1.817
C 0.218 2.747 2.334
N -0.215 1.564 1.904
H -2.578 -0.793 -2.292
C 1.387 3.332 1.859
H -3.396 -3.036 -2.999
C -1.249 -3.974 -0.546
F 3.281 3.210 -1.011
H -0.062 -2.625 0.635
H -0.877 -4.860 -0.053
H -2.539 -5.062 -1.870
H -0.389 3.238 3.082
C -0.790 -2.722 -0.156
O -1.226 0.804 -0.898
H 1.732 4.290 2.210
N 1.669 1.422 0.458
C -2.669 -2.946 -2.204
C -0.830 -0.222 -0.420
C 0.542 0.985 0.984
C -1.277 -1.582 -0.793
F 3.707 4.296 0.800
F 4.376 2.260 0.581
C -2.185 -4.086 -1.568
C 3.378 3.098 0.310
O 0.129 -0.250 0.559
SMILES: O=C(Oc1nccc(C(F)(F)F)n1)c1ccccc1